Relaxed molecules: calculated positions (Å); atoms in the order of the SMILES, hydrogens last

# C=CCC[C@H](C=C)c1cccs1

Positions:
C1 3.033 -0.926 0.031
C2 2.260 -1.176 -1.025
C3 1.366 -0.170 -1.679
C4 -0.105 -0.586 -1.642
C5 -0.668 -0.707 -0.218
C6 -2.056 -1.292 -0.259
C7 -3.137 -0.817 0.356
C8 -0.568 0.582 0.540
C9 0.000 0.784 1.767
C10 -0.055 2.140 2.197
C11 -0.664 2.948 1.281
S12 -1.173 2.067 -0.097
H13 3.060 0.058 0.481
H14 3.659 -1.692 0.467
H15 2.250 -2.177 -1.447
H16 1.662 -0.048 -2.724
H17 1.489 0.800 -1.193
H18 -0.226 -1.550 -2.145
H19 -0.705 0.136 -2.203
H20 -0.031 -1.419 0.320
H21 -2.145 -2.197 -0.852
H22 -3.103 0.079 0.960
H23 -4.088 -1.323 0.266
H24 0.448 -0.016 2.336
H25 0.339 2.497 3.135
H26 -0.841 4.008 1.342

Bonds of each atom but hydrogen, with their lengths:
C1: C2 1.332, H13 1.082, H14 1.081
C2: C1 1.332, C3 1.496, H15 1.086
C3: C2 1.496, C4 1.529, H16 1.093, H17 1.092
C4: C3 1.529, C5 1.536, H18 1.094, H19 1.094
C5: C4 1.536, C6 1.507, C8 1.499, H20 1.096
C6: C5 1.507, C7 1.331, H21 1.086
C7: C6 1.331, H22 1.081, H23 1.081
C8: C5 1.499, C9 1.367, S12 1.725
C9: C8 1.367, C10 1.424, H24 1.079
C10: C9 1.424, C11 1.365, H25 1.078
C11: C10 1.365, S12 1.713, H26 1.076
S12: C8 1.725, C11 1.713

Double bonds: C1=C2, C6=C7
Aromatic bonds: C8:C9, C8:S12, C9:C10, C10:C11, C11:S12

C5 [C@H]: H20, C6, C8 anticlockwise seen from C4

# C=CCC[C@H](Cl)c1ccc(OC)cc1

Positions:
C1 -1.513 2.533 -1.512
C2 -2.357 2.233 -0.525
C3 -1.941 1.754 0.831
C4 -2.521 0.379 1.174
C5 -2.024 -0.706 0.230
Cl6 -2.850 -2.256 0.664
C7 -0.537 -0.887 0.244
C8 0.152 -1.179 1.427
C9 1.529 -1.293 1.435
C10 2.255 -1.119 0.253
O11 3.602 -1.251 0.365
C12 4.355 -1.133 -0.826
C13 1.586 -0.836 -0.933
C14 0.195 -0.724 -0.922
H15 -0.443 2.446 -1.377
H16 -1.870 2.875 -2.473
H17 -3.425 2.327 -0.697
H18 -2.289 2.462 1.588
H19 -0.853 1.725 0.893
H20 -2.252 0.111 2.197
H21 -3.610 0.410 1.128
H22 -2.348 -0.492 -0.785
H23 -0.399 -1.334 2.345
H24 2.067 -1.522 2.343
H25 4.243 -0.142 -1.270
H26 4.063 -1.891 -1.553
H27 5.391 -1.284 -0.540
H28 2.121 -0.704 -1.860
H29 -0.322 -0.500 -1.846

Bonds of each atom but hydrogen, with their lengths:
C1: C2 1.333, H15 1.082, H16 1.081
C2: C1 1.333, C3 1.497, H17 1.086
C3: C2 1.497, C4 1.531, H18 1.093, H19 1.090
C4: C3 1.531, C5 1.522, H20 1.091, H21 1.090
C5: C4 1.522, Cl6 1.809, C7 1.498, H22 1.087
Cl6: C5 1.809
C7: C5 1.498, C8 1.400, C14 1.386
C8: C7 1.400, C9 1.382, H23 1.082
C9: C8 1.382, C10 1.398, H24 1.080
C10: C9 1.398, O11 1.358, C13 1.391
O11: C10 1.358, C12 1.414
C12: O11 1.414, H25 1.092, H26 1.090, H27 1.085
C13: C10 1.391, C14 1.396, H28 1.078
C14: C7 1.386, C13 1.396, H29 1.082

Double bond: C1=C2
Aromatic bonds: C7:C8, C7:C14, C8:C9, C9:C10, C10:C13, C13:C14

C5 [C@H]: H22, Cl6, C7 anticlockwise seen from C4

# Fc1ccc(CC#CS)cc1

Positions:
F1 3.538 -1.406 -1.189
C2 2.262 -1.093 -0.910
C3 1.621 -0.148 -1.688
C4 0.299 0.165 -1.394
C5 -0.366 -0.456 -0.339
C6 -1.795 -0.084 -0.012
C7 -1.867 1.012 0.955
C8 -1.879 1.927 1.746
S9 -1.988 3.144 2.915
C10 0.314 -1.400 0.426
C11 1.634 -1.730 0.144
H12 2.149 0.323 -2.504
H13 -0.219 0.902 -1.992
H14 -2.321 0.199 -0.925
H15 -2.316 -0.949 0.399
H16 -1.048 3.941 2.392
H17 -0.191 -1.883 1.251
H18 2.173 -2.465 0.725

Bonds of each atom but hydrogen, with their lengths:
F1: C2 1.343
C2: F1 1.343, C3 1.382, C11 1.382
C3: C2 1.382, C4 1.390, H12 1.080
C4: C3 1.390, C5 1.393, H13 1.081
C5: C4 1.393, C6 1.512, C10 1.392
C6: C5 1.512, C7 1.463, H14 1.091, H15 1.090
C7: C6 1.463, C8 1.210
C8: C7 1.210, S9 1.691
S9: C8 1.691, H16 1.339
C10: C5 1.392, C11 1.390, H17 1.081
C11: C2 1.382, C10 1.390, H18 1.081

Triple bond: C7#C8
Aromatic bonds: C2:C3, C2:C11, C3:C4, C4:C5, C5:C10, C10:C11

# CC#C[C@H](C#N)Cc1ccc(C)cc1

Positions:
C1 5.715 -0.242 -0.507
C2 4.279 0.017 -0.482
C3 3.096 0.248 -0.470
C4 1.652 0.491 -0.431
C5 1.372 1.852 0.052
N6 1.137 2.908 0.457
C7 0.923 -0.551 0.451
C8 -0.571 -0.420 0.368
C9 -1.282 -1.097 -0.622
C10 -2.659 -0.948 -0.737
C11 -3.363 -0.116 0.132
C12 -4.846 0.078 -0.017
C13 -2.651 0.553 1.125
C14 -1.274 0.406 1.243
H15 6.024 -0.780 0.386
H16 5.982 -0.838 -1.377
H17 6.268 0.694 -0.552
H18 1.247 0.422 -1.444
H19 1.238 -1.535 0.104
H20 1.272 -0.435 1.476
H21 -0.756 -1.755 -1.303
H22 -3.194 -1.488 -1.508
H23 -5.059 0.916 -0.683
H24 -5.313 0.292 0.942
H25 -5.318 -0.808 -0.440
H26 -3.178 1.197 1.817
H27 -0.741 0.940 2.018

Bonds of each atom but hydrogen, with their lengths:
C1: C2 1.459, H15 1.087, H16 1.088, H17 1.088
C2: C1 1.459, C3 1.205
C3: C2 1.205, C4 1.465
C4: C3 1.465, C5 1.471, C7 1.548, H18 1.093
C5: C4 1.471, N6 1.155
N6: C5 1.155
C7: C4 1.548, C8 1.502, H19 1.090, H20 1.089
C8: C7 1.502, C9 1.394, C14 1.394
C9: C8 1.394, C10 1.390, H21 1.083
C10: C9 1.390, C11 1.394, H22 1.083
C11: C10 1.394, C12 1.503, C13 1.393
C12: C11 1.503, H23 1.091, H24 1.088, H25 1.089
C13: C11 1.393, C14 1.390, H26 1.082
C14: C8 1.394, C13 1.390, H27 1.082

Triple bonds: C2#C3, C5#N6
Aromatic bonds: C8:C9, C8:C14, C9:C10, C10:C11, C11:C13, C13:C14

C4 [C@H]: H18, C5, C7 anticlockwise seen from C3

# CC#Cc1cccc(OC(C)=O)c1

Positions:
C1 -4.763 1.207 1.339
C2 -3.523 0.626 0.836
C3 -2.497 0.148 0.413
C4 -1.282 -0.419 -0.088
C5 -1.314 -1.436 -1.046
C6 -0.130 -1.980 -1.526
C7 1.098 -1.526 -1.061
C8 1.116 -0.515 -0.113
O9 2.319 -0.073 0.432
C10 3.186 0.567 -0.404
C11 4.416 0.973 0.349
O12 2.967 0.767 -1.564
C13 -0.048 0.044 0.379
H14 -5.477 1.344 0.529
H15 -5.218 0.559 2.086
H16 -4.575 2.176 1.796
H17 -2.268 -1.791 -1.407
H18 -0.162 -2.765 -2.268
H19 2.025 -1.939 -1.429
H20 4.141 1.635 1.168
H21 5.102 1.473 -0.323
H22 4.885 0.092 0.782
H23 0.002 0.830 1.119

Bonds of each atom but hydrogen, with their lengths:
C1: C2 1.459, H14 1.088, H15 1.089, H16 1.088
C2: C1 1.459, C3 1.208
C3: C2 1.208, C4 1.431
C4: C3 1.431, C5 1.398, C13 1.398
C5: C4 1.398, C6 1.389, H17 1.080
C6: C5 1.389, C7 1.389, H18 1.081
C7: C6 1.389, C8 1.386, H19 1.080
C8: C7 1.386, O9 1.393, C13 1.382
O9: C8 1.393, C10 1.364
C10: O9 1.364, C11 1.498, O12 1.197
C11: C10 1.498, H20 1.088, H21 1.083, H22 1.088
O12: C10 1.197
C13: C4 1.398, C8 1.382, H23 1.081

Double bond: C10=O12
Triple bond: C2#C3
Aromatic bonds: C4:C5, C4:C13, C5:C6, C6:C7, C7:C8, C8:C13

# CN(C)CO[P@](=O)(O)OP(=O)(O)O

Positions:
C1 1.317 1.161 -1.262
N2 2.230 0.803 -0.188
C3 3.011 -0.385 -0.485
C4 1.683 0.833 1.091
O5 0.707 -0.289 1.362
P6 -0.814 -0.075 1.250
O7 -1.288 1.307 1.111
O8 -1.391 -0.920 2.428
O9 -1.259 -0.905 -0.066
P10 -2.824 -0.840 -0.421
O11 -3.612 -1.317 0.715
O12 -3.044 0.618 -0.922
O13 -2.955 -1.661 -1.743
H14 0.755 2.048 -0.981
H15 0.611 0.356 -1.495
H16 1.894 1.379 -2.158
H17 2.381 -1.271 -0.620
H18 3.710 -0.574 0.327
H19 3.577 -0.220 -1.400
H20 1.138 1.755 1.267
H21 2.441 0.654 1.845
H22 -2.313 -1.175 2.234
H23 -2.596 1.234 -0.305
H24 -3.362 -2.518 -1.585

Bonds of each atom but hydrogen, with their lengths:
C1: N2 1.454, H14 1.087, H15 1.096, H16 1.088
N2: C1 1.454, C3 1.452, C4 1.391
C3: N2 1.452, H17 1.096, H18 1.088, H19 1.088
C4: N2 1.391, O5 1.512, H20 1.085, H21 1.084
O5: C4 1.512, P6 1.540
P6: O5 1.540, O7 1.468, O8 1.560, O9 1.618
O7: P6 1.468
O8: P6 1.560, H22 0.976
O9: P6 1.618, P10 1.606
P10: O9 1.606, O11 1.463, O12 1.557, O13 1.562
O11: P10 1.463
O12: P10 1.557, H23 0.980
O13: P10 1.562, H24 0.962

Double bonds: P6=O7, P10=O11